Computed conformers (isolated molecules, atoms numbered as in the SMILES, hydrogens last, machine-learned potential, ±0.4 kJ/mol):

O=[N+]([O-])[C@@H]1CC[C@@H](Br)C[C@]1(B(O)O)C(F)(F)F

conformer: shape | ΔE (kJ/mol)
- 1: O1-N2-C4-C5 -179°; C9-C10-B11-O12 57°; C10-B11-O12-H26 180°; C10-B11-O13-H27 -10°; C9-C10-C14-F15 -61°; N2 on C4 equatorial; Br8 on C7 equatorial; B11 on C10 equatorial; C14 on C10 axial | 0.0
- 2: O1-N2-C4-C5 1°; C9-C10-B11-O12 58°; C10-B11-O12-H26 178°; C10-B11-O13-H27 180°; C9-C10-C14-F15 179°; N2 on C4 equatorial; Br8 on C7 equatorial; B11 on C10 equatorial; C14 on C10 axial | 13.8
- 3: O1-N2-C4-C5 63°; C9-C10-B11-O12 131°; C10-B11-O12-H26 178°; C10-B11-O13-H27 179°; C9-C10-C14-F15 55°; N2 on C4 axial; Br8 on C7 axial; B11 on C10 axial; C14 on C10 equatorial | 18.7

O=[N+]([O-])[C@@H]1CC[C@H](Br)C[C@@]1(B(O)O)C(F)(F)F

- 1: O1-N2-C4-C5 123°; C9-C10-B11-O12 19°; C10-B11-O12-H26 -6°; C10-B11-O13-H27 -179°; C9-C10-C14-F15 53°; N2 on C4 axial; Br8 on C7 equatorial; B11 on C10 equatorial; C14 on C10 axial | 0.0
- 2: O1-N2-C4-C5 100°; C9-C10-B11-O12 -52°; C10-B11-O12-H26 178°; C10-B11-O13-H27 14°; C9-C10-C14-F15 57° | 12.6
- 3: O1-N2-C4-C5 -81°; C9-C10-B11-O12 -51°; C10-B11-O12-H26 180°; C10-B11-O13-H27 -177°; C9-C10-C14-F15 57° | 25.5
- 4: O1-N2-C4-C5 105°; C9-C10-B11-O12 100°; C10-B11-O12-H26 -178°; C10-B11-O13-H27 176°; C9-C10-C14-F15 63°; N2 on C4 equatorial; Br8 on C7 axial; B11 on C10 axial; C14 on C10 equatorial | 32.0
- 5: O1-N2-C4-C5 8°; C9-C10-B11-O12 54°; C10-B11-O12-H26 179°; C10-B11-O13-H27 -178°; C9-C10-C14-F15 -159°; N2 on C4 equatorial; Br8 on C7 axial; B11 on C10 axial; C14 on C10 equatorial | 33.9

O=[N+]([O-])[C@@H]1CC[C@H](Br)C[C@]1(B(O)O)C(F)(F)F

- 1: O1-N2-C4-C5 59°; C9-C10-B11-O12 152°; C10-B11-O12-H26 178°; C10-B11-O13-H27 -177°; C9-C10-C14-F15 -56°; N2 on C4 axial; Br8 on C7 equatorial; B11 on C10 axial; C14 on C10 equatorial | 0.0
- 2: O1-N2-C4-C5 -174°; C9-C10-B11-O12 57°; C10-B11-O12-H26 179°; C10-B11-O13-H27 -14°; C9-C10-C14-F15 164°; N2 on C4 equatorial; Br8 on C7 axial; B11 on C10 equatorial; C14 on C10 axial | 0.6
- 3: O1-N2-C4-C5 5°; C9-C10-B11-O12 62°; C10-B11-O12-H26 179°; C10-B11-O13-H27 178°; C9-C10-C14-F15 169°; N2 on C4 equatorial; Br8 on C7 axial; B11 on C10 equatorial; C14 on C10 axial | 18.2

O=[N+]([O-])[C@@H]1CC[C@@H](/C=N\O)C1

- 1: O1-N2-C4-C5 -86°; C6-C7-C8-N9 56°; C8-N9-O10-H19 -180° | 0.0
- 2: O1-N2-C4-C5 -118°; C6-C7-C8-N9 -164°; C8-N9-O10-H19 178° | 0.3
- 3: O1-N2-C4-C5 -116°; C6-C7-C8-N9 -128°; C8-N9-O10-H19 -179° | 1.0
- 4: O1-N2-C4-C5 58°; C6-C7-C8-N9 66°; C8-N9-O10-H19 -180° | 3.0
- 5: O1-N2-C4-C5 64°; C6-C7-C8-N9 60°; C8-N9-O10-H19 180° | 4.5